**Computed tautomeric equilibria (isolated molecules, 298.15 K, from a machine-learned potential, ±0.7 kcal/mol)**

tautomer A: tautomer B | ΔH (A to B) (kcal/mol) | ΔG (A to B) (kcal/mol) | B at equilibrium (%)
C#CCCOC(C)=O: C#CCCOC(=C)O | 26.2 | 26.7 | <1
CC(=O)c1ccc(C(N)=O)c([N+](=O)[O-])c1: C=C(O)c1ccc(C(N)=O)c([N+](=O)[O-])c1 | 11.6 | 12.0 | <1
CC(=O)c1ccc(C(N)=O)c([N+](=O)[O-])c1: CC(=O)c1ccc(C(=N)O)c([N+](=O)[O-])c1 | 11.7 | 12.0 | <1
CC(=O)c1ccc(C(N)=O)c([N+](=O)[O-])c1: C=C(O)c1ccc(C(=N)O)c([N+](=O)[O-])c1 | 22.8 | 23.6 | <1
COC(=O)NC(=O)NCc1ccccc1: COC(=O)NC(O)=NCc1ccccc1 | 16.6 | 16.7 | <1
COC(=O)NC(=O)NCc1ccccc1: COC(O)=NC(O)=NCc1ccccc1 | 25.5 | 26.3 | <1
COC(=O)NC(=O)NCc1ccccc1: COC(=O)N=C(O)NCc1ccccc1 | 10.7 | 11.3 | <1
COC(=O)NC(=O)NCc1ccccc1: COC(O)=NC(=O)NCc1ccccc1 | 11.1 | 11.8 | <1